Bond dissociation enthalpy by substituent (calculated, isolated molecules, 298.15 K, ±3 kJ/mol)

substituent: molecule, product, bond dissociation enthalpy (kJ/mol)
- isopropyl: CC(C)C(NC(=O)c1ccccc1)[N+](=O)[O-], CC(C)C(NC(=O)c1[c]cccc1)[N+](=O)[O-] + [H], 464.4
- methyl: CC(NC(=O)c1ccccc1)[N+](=O)[O-], CC(NC(=O)c1[c]cccc1)[N+](=O)[O-] + [H], 464.7
- cyclopropyl: O=C(NC(C1CC1)[N+](=O)[O-])c1ccccc1, O=C(NC(C1CC1)[N+](=O)[O-])c1[c]cccc1 + [H], 465.0
- chloro: O=C(NC(Cl)[N+](=O)[O-])c1ccccc1, O=C(NC(Cl)[N+](=O)[O-])c1[c]cccc1 + [H], 465.3
- formyl: O=CC(NC(=O)c1ccccc1)[N+](=O)[O-], O=CC(NC(=O)c1[c]cccc1)[N+](=O)[O-] + [H], 465.4
- mercapto: O=C(NC(S)[N+](=O)[O-])c1ccccc1, O=C(NC(S)[N+](=O)[O-])c1[c]cccc1 + [H], 465.5
- aminomethyl: NCC(NC(=O)c1ccccc1)[N+](=O)[O-], NCC(NC(=O)c1[c]cccc1)[N+](=O)[O-] + [H], 466.1
- hydroxymethyl: O=C(NC(CO)[N+](=O)[O-])c1ccccc1, O=C(NC(CO)[N+](=O)[O-])c1[c]cccc1 + [H], 466.2
- carbamoyl: NC(=O)C(NC(=O)c1ccccc1)[N+](=O)[O-], NC(=O)C(NC(=O)c1[c]cccc1)[N+](=O)[O-] + [H], 466.2
- acetyl: CC(=O)C(NC(=O)c1ccccc1)[N+](=O)[O-], CC(=O)C(NC(=O)c1[c]cccc1)[N+](=O)[O-] + [H], 466.4
- methoxy: COC(NC(=O)c1ccccc1)[N+](=O)[O-], COC(NC(=O)c1[c]cccc1)[N+](=O)[O-] + [H], 466.6
- methylsulfonyl: CS(=O)(=O)C(NC(=O)c1ccccc1)[N+](=O)[O-], CS(=O)(=O)C(NC(=O)c1[c]cccc1)[N+](=O)[O-] + [H], 467.1

- methylthio: COC(=O)C(C)CSC, COC(=O)[CH]CSC + [CH3], 342.6
- carbamoyl: COC(=O)C(C)CC(N)=O, COC(=O)[CH]CC(N)=O + [CH3], 344.7
- bromo: COC(=O)C(C)CBr, COC(=O)[CH]CBr + [CH3], 346.5
- hydroxymethyl: COC(=O)C(C)CCO, COC(=O)[CH]CCO + [CH3], 346.5
- methyl: CCC(C)C(=O)OC, CC[CH]C(=O)OC + [CH3], 348.6
- aminomethyl: COC(=O)C(C)CCN, COC(=O)[CH]CCN + [CH3], 350.1
- phenyl: COC(=O)C(C)Cc1ccccc1, COC(=O)[CH]Cc1ccccc1 + [CH3], 350.9
- cyclopropyl: COC(=O)C(C)CC1CC1, COC(=O)[CH]CC1CC1 + [CH3], 351.1
- amino: COC(=O)C(C)CN, COC(=O)[CH]CN + [CH3], 352.9
- acetyl: COC(=O)C(C)CC(C)=O, COC(=O)[CH]CC(C)=O + [CH3], 354.2
- fluoro: COC(=O)C(C)CF, COC(=O)[CH]CF + [CH3], 355.5
- carboxy: COC(=O)C(C)CC(=O)O, COC(=O)[CH]CC(=O)O + [CH3], 355.9

- H: O=CCC(=O)C(F)F, O=C[CH]C(=O)C(F)F + [H], 375.9
- methyl: CC(=O)CC(=O)C(F)F, CC(=O)[CH]C(=O)C(F)F + [H], 383.0
- 2-hydroxyethyl: O=C(CCO)CC(=O)C(F)F, O=C([CH]C(=O)C(F)F)CCO + [H], 383.2
- ethyl: CCC(=O)CC(=O)C(F)F, CCC(=O)[CH]C(=O)C(F)F + [H], 384.2
- cyano: N#CC(=O)CC(=O)C(F)F, N#CC(=O)[CH]C(=O)C(F)F + [H], 387.8
- vinyl: C=CC(=O)CC(=O)C(F)F, C=CC(=O)[CH]C(=O)C(F)F + [H], 389.4
- 4-(trifluoromethyl)phenyl: O=C(CC(=O)C(F)F)c1ccc(C(F)(F)F)cc1, O=C([CH]C(=O)C(F)F)c1ccc(C(F)(F)F)cc1 + [H], 389.8
- formyl: O=CC(=O)CC(=O)C(F)F, O=CC(=O)[CH]C(=O)C(F)F + [H], 390.2
- methylsulfonyl: CS(=O)(=O)C(=O)CC(=O)C(F)F, CS(=O)(=O)C(=O)[CH]C(=O)C(F)F + [H], 393.7